Electron affinities of radicals, computed (isolated molecules, 298.15 K, from a machine-learned potential, ±1.9 kJ/mol)

| radical | anion | electron affinity (kJ/mol) |
| --- | --- | --- |
| C[C](C=O)C(C)C | C[C-](C=O)C(C)C | 151.0 |
| CC(C)C(C=O)CB([O])O | CC(C)C(C=O)CB([O-])O | 315.7 |
| CC(C)[C](C=O)Cc1ccc(N)cc1 | CC(C)[C-](C=O)Cc1ccc(N)cc1 | 180.2 |
| CC(C)C(C=O)Cc1ccc([NH])cc1 | CC(C)C(C=O)Cc1ccc([NH-])cc1 | 171.3 |
| CC(C)[C](C=O)Cc1ccco1 | CC(C)[C-](C=O)Cc1ccco1 | 174.7 |
| CC(C)C[C](C=O)P(C)C | CC(C)C[C-](C=O)P(C)C | 207.6 |
| C[C](C=O)B(O)O | C[C-](C=O)B(O)O | 253.3 |
| CC(C=O)B([O])O | CC(C=O)B([O-])O | 343.0 |
| C[C](C=O)C(=O)O | C[C-](C=O)C(=O)O | 297.6 |
| CC(C=O)C([O])=O | CC(C=O)C(=O)[O-] | 377.2 |
| C[C](C=O)C(C)(C)C | C[C-](C=O)C(C)(C)C | 158.7 |
| C[C](C=O)C1CCC1 | C[C-](C=O)C1CCC1 | 159.4 |
| C[C](C=O)CC#N | C[C-](C=O)CC#N | 212.9 |
| CC([CH]C#N)C=O | CC(C=O)[CH-]C#N | 191.7 |
| C[C](C=O)CC(N)=O | C[C-](C=O)CC(N)=O | 214.3 |
| CC([CH]C(N)=O)C=O | CC(C=O)[CH-]C(N)=O | 190.4 |
| CC(C=O)CC([NH])=O | CC(C=O)CC([NH-])=O | 308.9 |